## Effects of one substituent (computed, isolated molecules, 298.15 K, ±0.5 kcal/mol)

### Bond dissociation enthalpy

| substituent | molecule | product | bond dissociation enthalpy (kcal/mol) |
| --- | --- | --- | --- |
| methylsulfonyl | CS(=O)(=O)CCCCS | [CH2]CS(C)(=O)=O + [CH2]CS | 87.5 |
| hydroxymethyl | OCCCCCS | [CH2]CCO + [CH2]CS | 88.1 |
| amino | NCCCCS | [CH2]CN + [CH2]CS | 88.4 |
| methoxy | COCCCCS | [CH2]COC + [CH2]CS | 89.2 |
| acetoxy | CC(=O)OCCCCS | [CH2]COC(C)=O + [CH2]CS | 89.8 |

| substituent | molecule | product | bond dissociation enthalpy (kcal/mol) |
| --- | --- | --- | --- |
| 4-pyridyl | c1csc(CSCc2ccncc2)c1 | [CH](SCc1cccs1)c1ccncc1 + [H] | 85.2 |
| trimethylsilyl | C[Si](C)(C)CSCc1cccs1 | C[Si](C)(C)[CH]SCc1cccs1 + [H] | 89.9 |
| 2-oxopropyl | CC(=O)CCSCc1cccs1 | CC(=O)C[CH]SCc1cccs1 + [H] | 94.0 |
| carboxymethyl | O=C(O)CCSCc1cccs1 | O=C(O)C[CH]SCc1cccs1 + [H] | 94.3 |
| H | CSCc1cccs1 | [CH2]SCc1cccs1 + [H] | 94.3 |

### Proton affinity

| substituent | molecule | product | proton affinity (kcal/mol) |
| --- | --- | --- | --- |
| nitro | NCCC(N)C[N+](=O)[O-] | NCCC([NH3+])C[N+](=O)[O-] | 229.3 |
| bromo | NCCC(N)CBr | NCCC([NH3+])CBr | 233.6 |
| hydroxy | NCCC(N)CO | NCCC([NH3+])CO | 236.8 |
| acetoxy | CC(=O)OCC(N)CCN | CC(=O)OCC([NH3+])CCN | 238.6 |
| hydroxymethyl | NCCC(N)CCO | NCCC([NH3+])CCO | 240.4 |